# Calculated conformers of CC(=O)c1oc(S(C)(=O)=O)cc1CO (gas phase, atoms numbered as in the SMILES, hydrogens last, from a machine-learned potential, ±0.4 kJ/mol)

conformer: shape, ΔE (kJ/mol)
1: C1-C2-C4-O5 -5°; O5-C6-S7-C8 -71°; C11-C12-C13-O14 -124°; C12-C13-O14-H24 -68°; hydrogen bond O14-H···O3 1.97 Å, 0.00
2: C1-C2-C4-O5 -3°; O5-C6-S7-C8 70°; C11-C12-C13-O14 -126°; C12-C13-O14-H24 -67°; hydrogen bond O14-H···O3 1.96 Å, 1.40
3: C1-C2-C4-O5 0°; O5-C6-S7-C8 71°; C11-C12-C13-O14 3°; C12-C13-O14-H24 -176°, 8.70